**Electron affinities of radicals, computed (isolated molecules, 298.15 K, ±1.9 kJ/mol)**

radical       anion          electron affinity (kJ/mol)
C[N]c1ncncn1  C[N-]c1ncncn1  281.3